Bond lengths and angles, computed (gas phase, atoms numbered as in the SMILES, hydrogens last)

CC(C)CNC(=O)[C@H](N)C=O:

bond: length (Å)
C1-C2: 1.522
C2-C3: 1.522
C2-C4: 1.526
C4-N5: 1.448
N5-C6: 1.341
C6=O7: 1.222
C6-C8: 1.533
C8-N9: 1.446
C8-C10: 1.518
C10=O11: 1.206

angle: value (degrees)
C1-C2-C3: 111.1
C1-C2-C4: 109.4
C3-C2-C4: 111.4
C2-C4-N5: 113.3
C4-N5-C6: 121.6
N5-C6-O7: 125.3
N5-C6-C8: 114.7
O7-C6-C8: 120.0
C6-C8-N9: 114.4
C6-C8-C10: 106.3
N9-C8-C10: 110.9
C8-C10-O11: 122.3

CC(C)CNC(=O)[C@H](N)CN:

bond: length (Å)
C1-C2: 1.523
C2-C3: 1.522
C2-C4: 1.527
C4-N5: 1.445
N5-C6: 1.345
C6=O7: 1.225
C6-C8: 1.532
C8-N9: 1.461
C8-C10: 1.525
C10-N11: 1.463

angle: value (degrees)
C1-C2-C3: 111.1
C1-C2-C4: 109.3
C3-C2-C4: 111.4
C2-C4-N5: 113.3
C4-N5-C6: 122.8
N5-C6-O7: 124.4
N5-C6-C8: 114.7
O7-C6-C8: 121.0
C6-C8-N9: 110.8
C6-C8-C10: 108.7
N9-C8-C10: 113.6
C8-C10-N11: 108.5